## Reaction thermochemistry (computed, gas phase, 298.15 K, machine-learned potential, ±2 kJ/mol)

| reaction | ΔH (kJ/mol) |
| --- | --- |
| CC(O)=CC(N)=O + hydrogen chloride, Cl → CC(O)C(Cl)C(N)=O | 5 |
| CC(O)=CC(N)=O + chlorine, ClCl → NC(=O)C=C(O)CCl + hydrogen chloride, Cl | -106 |
| CC(O)=CC(N)=O + hydrogen, [H][H] → CC(O)CC(N)=O | -61 |
| CC(O)=CC(N)=O + water, O → CC(O)=CC(=O)O + ammonia, N | 6 |
| CC(O)=CC(N)=O + hydrogen chloride, Cl → CC(O)(Cl)CC(N)=O | -27 |
| CC(O)=CC(N)=O + water, O → CC(O)C(O)C(N)=O | 13 |
| CC(O)=CC(N)=O + methane, C → ethane, CC + NC(=O)C=CO | 40 |
| CC(O)=CC(N)=O + hydrogen bromide, Br → CC(O)(Br)CC(N)=O | -33 |
| CC(O)=CC1CCC1 + hydrogen bromide, Br → CC(O)C(Br)C1CCC1 | -61 |
| CC(O)=CC1CCC1 + water, O → CC(O)C(O)C1CCC1 | -31 |
| CC(O)=CC1CCC1 + methane, C → C=C(C)O + methylcyclobutane, CC1CCC1 | 14 |
| CC(O)=CC1CCC1 + hydrogen bromide, Br → CC(O)(Br)CC1CCC1 | -68 |
| CC(O)=CC1CCC1 + 1,3-butadiene, C=CC=C → CC1(O)CC=CCC1C1CCC1 | -158 |
| CC(O)=CC1CCC1 + chlorine, ClCl → CC(O)=CC1(Cl)CCC1 + hydrogen chloride, Cl | -144 |
| CC(O)=CC1CCC1 + hydrogen chloride, Cl → CC(O)C(Cl)C1CCC1 | -54 |
| CC(O)=CC1CCC1 + chlorine, ClCl → CC(O)=CC1CC(Cl)C1 + hydrogen chloride, Cl | -136 |
| CC(O)=CCCl + bromine, BrBr → CC(O)(Br)C(Br)CCl | -104 |
| CC(O)=CCCl + hydrogen, [H][H] → CC(O)CCCl | -101 |
| CC(O)=CCCl + hydrogen chloride, Cl → CC(O)C(Cl)CCl | -44 |
| CC(O)=CCCl + water, O → CC(O)(O)CCCl | -65 |
| CC(O)=CCCl + hydrogen chloride, Cl → CC(O)(Cl)CCCl | -62 |
| CC(O)=CCCl + methane, C → CC=C(C)O + chloromethane, CCl | 21 |
| CC(O)=CCCl + hydrogen bromide, Br → CC(O)C(Br)CCl | -48 |
| CC(O)=CCCl + hydrogen bromide, Br → CC(O)(Br)CCCl | -67 |
| CC(O)=CCO + hydrogen chloride, Cl → CC(O)C(Cl)CO | -38 |
| CC(O)=CCO + hydrogen, [H][H] → CC(O)CCO | -97 |
| CC(O)=CCO + bromine, BrBr → CC(O)(Br)C(Br)CO | -107 |
| CC(O)=CCO + 1,3-butadiene, C=CC=C → CC1(O)CC=CCC1CO | -149 |
| CC(O)=CCO + chlorine, ClCl → OCC=C(O)CCl + hydrogen chloride, Cl | -108 |
| CC(O)=CCO + water, O → CC(O)(O)CCO | -65 |
| CC(O)=CCO + hydrogen bromide, Br → CC(O)(Br)CCO | -72 |
| CC(O)=CCO + water, O → CC(O)C(O)CO | -27 |
| CC(O)=CF + hydrogen chloride, Cl → CC(O)C(F)Cl | -54 |
| CC(O)=CF + chlorine, ClCl → OC(=CF)CCl + hydrogen chloride, Cl | -104 |
| CC(O)=CF + hydrogen, [H][H] → CC(O)CF | -110 |
| CC(O)=CF + water, O → CC(O)(O)CF | -68 |
| CC(O)=CF + hydrogen bromide, Br → CC(O)C(F)Br | -57 |
| CC(O)=CF + hydrogen chloride, Cl → CC(O)(Cl)CF | -65 |
| CC(O)=CF + hydrogen bromide, Br → CC(O)(Br)CF | -70 |
| CC(O)=CF + water, O → CC(O)C(O)F | -73 |
| CC(O)=CN + bromine, BrBr → CC(O)(Br)C(N)Br | -124 |
| CC(O)=CN + 1,3-butadiene, C=CC=C → CC1(O)CC=CCC1N | -152 |
| CC(O)=CN + hydrogen, [H][H] → CC(O)CN | -92 |
| CC(O)=CN + hydrogen chloride, Cl → CC(O)C(N)Cl | -55 |
| CC(O)=CN + water, O → CC(O)C(N)O | -38 |
| CC(O)=CN + hydrogen bromide, Br → CC(O)(Br)CN | -70 |
| CC(O)=CN + chlorine, ClCl → NC=C(O)CCl + hydrogen chloride, Cl | -113 |
| CC(O)=CN + hydrogen chloride, Cl → CC(O)(Cl)CN | -63 |
| CC(O)=CN(C)C + bromine, BrBr → CN(C)C(Br)C(C)(O)Br | -122 |
| CC(O)=CN(C)C + chlorine, ClCl → CN(C)C=C(O)CCl + hydrogen chloride, Cl | -107 |
| CC(O)=CN(C)C + 1,3-butadiene, C=CC=C → CN(C)C1CC=CCC1(C)O | -136 |
| CC(O)=CN(C)C + hydrogen bromide, Br → CC(O)C(Br)N(C)C | -68 |
| CC(O)=CN(C)C + chlorine, ClCl → CC(O)=CN(C)CCl + hydrogen chloride, Cl | -139 |
| CC(O)=CN(C)C + water, O → CN(C)CC(C)(O)O | -56 |
| CC(O)=CN(C)C + hydrogen, [H][H] → CC(O)CN(C)C | -93 |
| CC(O)=CN(C)C + water, O → CC(O)C(O)N(C)C | -29 |
| CC(O)=COC(F)(F)F + hydrogen chloride, Cl → CC(O)C(Cl)OC(F)(F)F | -42 |
| CC(O)=COC(F)(F)F + hydrogen bromide, Br → CC(O)C(Br)OC(F)(F)F | -46 |
| CC(O)=COC(F)(F)F + water, O → CC(O)C(O)OC(F)(F)F | -56 |
| CC(O)=COC(F)(F)F + methane, C → ethane, CC + OC=COC(F)(F)F | 37 |
| CC(O)=COC(F)(F)F + water, O → CC(O)(O)COC(F)(F)F | -64 |
| CC(O)=COC(F)(F)F + hydrogen, [H][H] → CC(O)COC(F)(F)F | -107 |
| CC(O)=COC(F)(F)F + bromine, BrBr → CC(O)(Br)C(Br)OC(F)(F)F | -98 |
| CC(O)=COC(F)(F)F + hydrogen chloride, Cl → CC(O)(Cl)COC(F)(F)F | -59 |
| CC(O)=C[SiH3] + bromine, BrBr → CC(O)(Br)C([SiH3])Br | -95 |
| CC(O)=C[SiH3] + hydrogen chloride, Cl → CC(O)(Cl)C[SiH3] | -50 |
| CC(O)=C[SiH3] + water, O → CC(O)(O)C[SiH3] | -55 |
| CC(O)=C[SiH3] + methane, C → ethane, CC + OC=C[SiH3] | 33 |
| CC(O)=C[SiH3] + hydrogen bromide, Br → CC(O)C([SiH3])Br | -36 |
| CC(O)=C[SiH3] + water, O → CC(O)C(O)[SiH3] | 9 |
| CC(O)=C[SiH3] + hydrogen, [H][H] → CC(O)C[SiH3] | -88 |
| CC(O)=C[SiH3] + chlorine, ClCl → OC(=C[SiH3])CCl + hydrogen chloride, Cl | -106 |
| CC(O)=C[Si](C)(C)C + hydrogen, [H][H] → CC(O)C[Si](C)(C)C | -93 |
| CC(O)=C[Si](C)(C)C + chlorine, ClCl → CC(O)=C[Si](C)(C)CCl + hydrogen chloride, Cl | -115 |
| CC(O)=C[Si](C)(C)C + methane, C → ethane, CC + C[Si](C)(C)C=CO | 28 |
| CC(O)=C[Si](C)(C)C + hydrogen bromide, Br → CC(O)C(Br)[Si](C)(C)C | -47 |
| CC(O)=C[Si](C)(C)C + water, O → CC(O)C(O)[Si](C)(C)C | 3 |
| CC(O)=C[Si](C)(C)C + hydrogen chloride, Cl → CC(O)(Cl)C[Si](C)(C)C | -55 |
| CC(O)=C[Si](C)(C)C + bromine, BrBr → CC(O)(Br)C(Br)[Si](C)(C)C | -104 |
| CC(O)=C[Si](C)(C)C + hydrogen bromide, Br → CC(O)(Br)C[Si](C)(C)C | -59 |
| CC(O)=Cc1cccs1 + hydrogen, [H][H] → CC(O)Cc1cccs1 | -91 |
| CC(O)=Cc1cccs1 + hydrogen chloride, Cl → CC(O)(Cl)Cc1cccs1 | -52 |
| CC(O)=Cc1cccs1 + hydrogen bromide, Br → CC(O)(Br)Cc1cccs1 | -57 |
| CC(O)=Cc1cccs1 + hydrogen chloride, Cl → CC(O)C(Cl)c1cccs1 | -29 |
| CC(O)=Cc1cccs1 + 1,3-butadiene, C=CC=C → CC1(O)CC=CCC1c1cccs1 | -145 |
| CC(O)=Cc1cccs1 + methane, C → ethane, CC + OC=Cc1cccs1 | 36 |
| CC(O)=Cc1cccs1 + nitric acid, O[N+](=O)[O-] → CC(O)=Cc1cc([N+](=O)[O-])cs1 + water, O | -121 |
| CC(O)=Cc1cccs1 + methane, C → C=C(C)O + 2-methylthiophene, Cc1cccs1 | 31 |
| CC=C(O)CCCO + water, O → CC(O)C(O)CCCO | -26 |
| CC=C(O)CCCO + hydrogen bromide, Br → CCC(O)(Br)CCCO | -80 |
| CC=C(O)CCCO → C=CCC(O)=CC + water, O | 41 |
| CC=C(O)CCCO + hydrogen chloride, Cl → CC(Cl)C(O)CCCO | -50 |
| CC=C(O)CCCO + chlorine, ClCl → OCCCC(O)=CCCl + hydrogen chloride, Cl | -122 |
| CC=C(O)CCCO + 1,3-butadiene, C=CC=C → CC1CC=CCC1(O)CCCO | -150 |
| CC=C(O)CCCO + hydrogen, [H][H] → CCC(O)CCCO | -100 |
| CC=C(O)CCCO + methane, C → CC=C(C)O + 1-propanol, CCCO | 18 |